Electron affinities of radicals (calculated, isolated molecules, 298.15 K, ±2 kJ/mol):

radical: anion, electron affinity (kJ/mol)
- CC#C[C](C=O)CCF: CC#C[C-](C=O)CCF, 207